## Conformers (calculated, isolated molecules, atoms numbered as in the SMILES, hydrogens last, machine-learned potential, ±0.4 kJ/mol)

### C=C[C@H]1CCCC[C@@H](C(N)=O)SC1

{"conformer": "1", "shape": "C1-C2-C3-C4 119°; C7-C8-C9-N10 -172°; C8-C9-N10-H27 -26°", "delta_e_kj_per_mol": 0.0}
{"conformer": "2", "shape": "C1-C2-C3-C4 116°; C7-C8-C9-N10 179°; C8-C9-N10-H27 -17°", "delta_e_kj_per_mol": 4.2}
{"conformer": "3", "shape": "C1-C2-C3-C4 -123°; C7-C8-C9-N10 -173°; C8-C9-N10-H27 -26°", "delta_e_kj_per_mol": 5.9}
{"conformer": "4", "shape": "C1-C2-C3-C4 121°; C7-C8-C9-N10 90°; C8-C9-N10-H27 178°", "delta_e_kj_per_mol": 6.5}
{"conformer": "5", "shape": "C1-C2-C3-C4 -113°; C7-C8-C9-N10 179°; C8-C9-N10-H27 -16°", "delta_e_kj_per_mol": 7.0}

### COC(=O)CC(=O)CS(C)(=O)=O

{"conformer": "1", "shape": "C1-O2-C3-O4 0°; O2-C3-C5-C6 -170°; C3-C5-C6-O7 118°; C5-C6-C8-S9 -89°; C6-C8-S9-C10 -68°", "delta_e_kj_per_mol": 0.0}
{"conformer": "2", "shape": "C1-O2-C3-O4 -3°; O2-C3-C5-C6 -164°; C3-C5-C6-O7 -85°; C5-C6-C8-S9 -63°; C6-C8-S9-C10 -63°", "delta_e_kj_per_mol": 2.7}
{"conformer": "3", "shape": "C1-O2-C3-O4 -2°; O2-C3-C5-C6 -169°; C3-C5-C6-O7 -129°; C5-C6-C8-S9 49°; C6-C8-S9-C10 174°", "delta_e_kj_per_mol": 6.0}